Conformers, calculated (gas phase, atoms numbered as in the SMILES, hydrogens last, ±0.1 kcal/mol):

**CN[C@H]1C[C@](NC(=O)c2nccnn2)(OC)[C@H]2CSC[C@@H]2N1**

| conformer | shape | ΔE (kcal/mol) |
| --- | --- | --- |
| 1 | C1-N2-C3-C4 68°; C4-C5-N6-C7 -31°; C5-N6-C7-O8 0°; N6-C7-C9-N10 -176°; C4-C5-O15-C16 61°; hydrogen bond N6-H···N14 2.10 Å | 0.00 |
| 2 | C1-N2-C3-C4 67°; C4-C5-N6-C7 56°; C5-N6-C7-O8 -5°; N6-C7-C9-N10 174°; C4-C5-O15-C16 51° | 0.24 |
| 3 | C1-N2-C3-C4 71°; C4-C5-N6-C7 57°; C5-N6-C7-O8 -4°; N6-C7-C9-N10 177°; C4-C5-O15-C16 52° | 0.39 |
| 4 | C1-N2-C3-C4 80°; C4-C5-N6-C7 58°; C5-N6-C7-O8 11°; N6-C7-C9-N10 -176°; C4-C5-O15-C16 -173° | 0.49 |
| 5 | C1-N2-C3-C4 -50°; C4-C5-N6-C7 -49°; C5-N6-C7-O8 10°; N6-C7-C9-N10 -172°; C4-C5-O15-C16 -179°; hydrogen bond N6-H···N14 2.10 Å | 1.65 |

**CN[C@H]1C[C@](NC(=O)c2nccnn2)(OC)[C@@H]2CSC[C@@H]2N1**

| conformer | shape | ΔE (kcal/mol) |
| --- | --- | --- |
| 1 | C1-N2-C3-C4 81°; C4-C5-N6-C7 -31°; C5-N6-C7-O8 -18°; N6-C7-C9-N10 -179°; C4-C5-O15-C16 66°; N2 on C3 axial; N6 on C5 axial; O15 on C5 equatorial; C18 on C17 axial; C20 on C21 equatorial; hydrogen bond N6-H···N14 2.10 Å | 0.00 |
| 2 | C1-N2-C3-C4 78°; C4-C5-N6-C7 161°; C5-N6-C7-O8 10°; N6-C7-C9-N10 -1°; C4-C5-O15-C16 175°; N2 on C3 axial; N6 on C5 axial; O15 on C5 equatorial; C18 on C17 axial; C20 on C21 equatorial; hydrogen bond N6-H···N10 2.13 Å | 2.04 |
| 3 | C1-N2-C3-C4 -179°; C4-C5-N6-C7 -62°; C5-N6-C7-O8 6°; N6-C7-C9-N10 -4°; C4-C5-O15-C16 172°; N2 on C3 axial; N6 on C5 axial; O15 on C5 equatorial; C18 on C17 axial; C20 on C21 equatorial | 2.65 |
| 4 | C1-N2-C3-C4 175°; C4-C5-N6-C7 -38°; C5-N6-C7-O8 -1°; N6-C7-C9-N10 -177°; C4-C5-O15-C16 65°; hydrogen bond N6-H···N14 2.11 Å | 3.30 |
| 5 | C1-N2-C3-C4 68°; C4-C5-N6-C7 -69°; C5-N6-C7-O8 164°; N6-C7-C9-N10 -97°; C4-C5-O15-C16 -176°; N2 on C3 axial; N6 on C5 axial; O15 on C5 equatorial; C18 on C17 axial; C20 on C21 equatorial | 4.20 |

**CN[C@H]1C[C@H](NC(C)=O)C[C@H](CCO)[C@H]1Sc1ccccc1**

| conformer | shape | ΔE (kcal/mol) |
| --- | --- | --- |
| 1 | C1-N2-C3-C4 66°; C4-C5-N6-C7 75°; C5-N6-C7-C8 180°; C10-C11-C12-C13 60°; C11-C12-C13-O14 -81°; N2 on C3 axial; N6 on C5 equatorial; C12 on C11 equatorial; S16 on C15 equatorial | 0.00 |
| 2 | C1-N2-C3-C4 77°; C4-C5-N6-C7 159°; C5-N6-C7-C8 177°; C10-C11-C12-C13 72°; C11-C12-C13-O14 63°; N2 on C3 axial; N6 on C5 equatorial; C12 on C11 equatorial; S16 on C15 equatorial | 0.68 |
| 3 | C1-N2-C3-C4 69°; C4-C5-N6-C7 159°; C5-N6-C7-C8 176°; C10-C11-C12-C13 -57°; C11-C12-C13-O14 -167°; N2 on C3 axial; N6 on C5 equatorial; C12 on C11 equatorial; S16 on C15 equatorial | 1.22 |
| 4 | C1-N2-C3-C4 60°; C4-C5-N6-C7 76°; C5-N6-C7-C8 -179°; C10-C11-C12-C13 62°; C11-C12-C13-O14 170°; N2 on C3 axial; N6 on C5 equatorial; C12 on C11 equatorial; S16 on C15 equatorial | 1.89 |
| 5 | C1-N2-C3-C4 137°; C4-C5-N6-C7 78°; C5-N6-C7-C8 -180°; C10-C11-C12-C13 -80°; C11-C12-C13-O14 61°; N2 on C3 axial; N6 on C5 equatorial; C12 on C11 equatorial; S16 on C15 equatorial | 2.37 |

**CN[C@H]1C[C@H](NC(C)=O)C[C@H](CCO)[C@@H]1Sc1ccccc1**

| conformer | shape | ΔE (kcal/mol) |
| --- | --- | --- |
| 1 | C1-N2-C3-C4 157°; C4-C5-N6-C7 79°; C5-N6-C7-C8 -178°; C10-C11-C12-C13 72°; C11-C12-C13-O14 66°; N2 on C3 axial; N6 on C5 equatorial; C12 on C11 equatorial; S16 on C15 axial | 0.00 |
| 2 | C1-N2-C3-C4 68°; C4-C5-N6-C7 155°; C5-N6-C7-C8 177°; C10-C11-C12-C13 69°; C11-C12-C13-O14 176°; N2 on C3 axial; N6 on C5 equatorial; C12 on C11 equatorial; S16 on C15 axial | 2.48 |
| 3 | C1-N2-C3-C4 155°; C4-C5-N6-C7 76°; C5-N6-C7-C8 -176°; C10-C11-C12-C13 -44°; C11-C12-C13-O14 -88°; N2 on C3 axial; N6 on C5 equatorial; C12 on C11 equatorial; S16 on C15 axial | 4.55 |
| 4 | C1-N2-C3-C4 67°; C4-C5-N6-C7 -62°; C5-N6-C7-C8 -178°; C10-C11-C12-C13 -34°; C11-C12-C13-O14 -171°; N2 on C3 axial; N6 on C5 equatorial; C12 on C11 equatorial; S16 on C15 axial | 4.62 |
| 5 | C1-N2-C3-C4 -58°; C4-C5-N6-C7 81°; C5-N6-C7-C8 -176°; C10-C11-C12-C13 67°; C11-C12-C13-O14 59° | 5.00 |